## Geometry and vibrations, computed (isolated molecules, Å, at the energy minimum)

### CCC1CCN(N)CC1, C7H16N2

25
CCC1CCN(N)CC1 C7H16N2
H 1.185 3.854 0.516
H -0.781 2.806 -0.569
H -1.113 -3.263 0.479
H 2.259 0.819 1.374
C 0.973 -0.531 0.269
C -0.732 -1.829 -1.097
C -0.553 1.884 -0.034
N 0.857 1.912 0.331
C -0.501 -3.173 -0.419
H 0.620 0.674 2.022
C -0.477 -0.626 -0.195
H 1.628 -0.512 -0.607
H -1.762 -1.781 -1.458
H 0.540 -3.303 -0.127
N 1.173 3.050 1.130
H -0.092 -1.745 -1.980
H -1.181 1.861 0.875
H 1.247 -1.401 0.866
H 0.427 3.207 1.812
C 1.213 0.724 1.091
H -1.111 -0.724 0.696
H -0.288 0.755 -1.830
H -0.761 -3.996 -1.083
H -1.916 0.666 -1.160
C -0.856 0.673 -0.899

Vibrational wavenumbers, cm⁻¹: 77, 108, 198, 219, 233, 272, 306, 337, 385, 400, 449, 453, 507, 608, 768, 792, 820, 852, 933, 944, 968, 1003, 1022, 1033, 1056, 1076, 1120, 1146, 1156, 1182, 1193, 1222, 1262, 1285, 1302, 1308, 1322, 1343, 1357, 1380, 1381, 1397, 1410, 1417, 1420, 1477, 1489, 1496, 1497, 1508, 1513, 1516, 1663, 2897, 2909, 2985, 3018, 3027, 3031, 3037, 3057, 3071, 3078, 3088, 3109, 3109, 3119, 3366, 3548
Zero-point energy: 145.9 kcal/mol
Entropy at 298.15 K (vibrations below 60 cm^-1 counted as 60): 393.1 J/(mol K)
Rotational constants (GHz): 3.918, 0.897, 0.774

### CCC1CCN(O)CC1, C7H15NO

24
CCC1CCN(O)CC1 C7H15NO
C -1.220 1.070 -1.346
H -1.874 1.555 -0.607
H -2.212 -0.539 0.479
C 1.908 0.350 0.814
H 2.485 -0.151 0.031
H -0.098 -1.607 1.187
H 0.530 2.160 -0.762
C -0.125 -1.062 0.244
C 2.187 -0.307 2.158
H 0.862 0.687 -1.667
H 3.237 -0.205 2.431
C 0.228 1.119 -0.888
C -1.561 -1.031 -0.257
C 0.437 0.347 0.411
H 2.258 1.386 0.838
N -1.620 -0.320 -1.529
H 0.493 -1.611 -0.472
H -1.939 -2.038 -0.421
H -0.137 0.849 1.200
H -3.021 -0.734 -2.740
H -1.349 1.581 -2.298
H 1.590 0.152 2.947
H 1.955 -1.371 2.140
O -3.015 -0.282 -1.894

Vibrational wavenumbers, cm⁻¹: 79, 110, 196, 224, 235, 275, 280, 336, 375, 405, 450, 462, 505, 602, 769, 796, 816, 854, 942, 945, 979, 1007, 1029, 1042, 1057, 1076, 1123, 1148, 1174, 1189, 1216, 1261, 1290, 1293, 1305, 1319, 1345, 1365, 1370, 1382, 1398, 1407, 1411, 1418, 1478, 1490, 1497, 1505, 1508, 1516, 1522, 2971, 2974, 2992, 3018, 3029, 3033, 3037, 3058, 3081, 3090, 3100, 3102, 3110, 3119, 3833
Zero-point energy: 137.7 kcal/mol
Entropy at 298.15 K (vibrations below 60 cm^-1 counted as 60): 392.9 J/(mol K)
Rotational constants (GHz): 3.946, 0.892, 0.770

### CCC1CCN(S(C)(=O)=O)CC1, C8H17NO2S

29
CCC1CCN(S(C)(=O)=O)CC1 C8H17NO2S
H 0.223 -1.584 -1.493
C -0.004 -0.515 -1.505
C -2.437 -1.043 -1.164
C 1.209 0.246 -0.997
S 2.944 0.139 1.000
H 1.029 1.327 -1.093
H -3.712 -1.030 0.599
C 0.312 0.207 1.281
H 4.146 2.071 1.502
C -0.917 -0.555 0.810
H -1.481 0.818 -0.726
H -1.755 -0.292 1.456
O 2.956 -0.370 2.333
C 3.149 1.893 1.108
H 0.101 1.286 1.259
H -0.196 -0.229 -2.541
C -3.743 -0.730 -0.448
C -1.240 -0.251 -0.650
H 2.401 2.299 1.783
N 1.442 -0.104 0.405
H -0.731 -1.626 0.924
H 2.100 -0.010 -1.563
H 0.583 -0.074 2.295
H -3.958 0.339 -0.483
H -2.214 -2.111 -1.080
H -4.577 -1.252 -0.913
H 3.058 2.322 0.113
O 3.867 -0.333 0.020
H -2.553 -0.837 -2.231

Vibrational wavenumbers, cm⁻¹: 49, 68, 88, 139, 163, 203, 212, 236, 257, 271, 300, 337, 360, 410, 448, 472, 477, 498, 526, 570, 710, 769, 792, 827, 841, 936, 950, 963, 976, 977, 1001, 1033, 1041, 1076, 1083, 1120, 1158, 1187, 1188, 1206, 1220, 1274, 1286, 1305, 1321, 1344, 1353, 1360, 1380, 1386, 1397, 1409, 1411, 1418, 1422, 1463, 1470, 1478, 1490, 1497, 1502, 1509, 1513, 1517, 2960, 2961, 2982, 3021, 3034, 3037, 3038, 3060, 3060, 3085, 3093, 3111, 3121, 3135, 3135, 3166, 3168
Zero-point energy: 159.8 kcal/mol
Entropy at 298.15 K (vibrations below 60 cm^-1 counted as 60): 465.7 J/(mol K)
Rotational constants (GHz): 2.112, 0.410, 0.382

### CCC1CCN([N+](=O)[O-])CC1, C7H14N2O2

25
CCC1CCN([N+](=O)[O-])CC1 C7H14N2O2
H 3.019 0.144 2.719
C -2.049 -0.459 -0.401
C 1.257 -0.453 1.613
N -1.520 0.120 -1.637
H 1.799 1.406 2.584
H 1.185 -0.016 -1.093
O -1.618 -1.927 -2.521
C 2.281 0.585 2.052
C 0.604 0.726 -0.536
H 2.817 1.006 1.203
O -0.295 -0.454 -3.411
H -2.582 0.356 0.090
H -1.123 1.978 -0.891
C -0.558 1.197 -1.401
N -1.104 -0.820 -2.572
C 0.114 0.111 0.776
H 1.263 1.573 -0.344
H -0.440 -1.819 -0.013
H 0.832 -0.937 2.496
H -0.227 1.583 -2.358
C -0.924 -0.975 0.486
H -0.378 0.903 1.356
H 1.752 -1.242 1.039
H -1.344 -1.353 1.420
H -2.762 -1.233 -0.655

Vibrational wavenumbers, cm⁻¹: 60, 89, 93, 157, 182, 221, 252, 348, 398, 403, 438, 456, 467, 571, 611, 622, 763, 784, 810, 823, 855, 931, 936, 968, 976, 1020, 1030, 1055, 1072, 1114, 1143, 1190, 1195, 1225, 1272, 1296, 1301, 1322, 1331, 1347, 1364, 1378, 1384, 1396, 1403, 1414, 1420, 1481, 1485, 1493, 1497, 1504, 1509, 1517, 1606, 2982, 3021, 3027, 3031, 3038, 3061, 3065, 3070, 3084, 3092, 3111, 3121, 3166, 3166
Zero-point energy: 137.3 kcal/mol
Entropy at 298.15 K (vibrations below 60 cm^-1 counted as 60): 421.8 J/(mol K)
Rotational constants (GHz): 2.159, 0.683, 0.628